Geometry (computed, isolated molecules, Å, at the energy minimum)

COC(=O)[C@@H]1CN[C@@H]2C[C@H](CN)CN[C@]21NC1CCCCC1, C16H30N4O2:

Rotational constants (GHz): 0.385, 0.210, 0.169

52
COC(=O)[C@@H]1CN[C@@H]2C[C@H](CN)CN[C@]21NC1CCCCC1
C -1.626 -1.632 -0.200
N 0.060 -0.381 -1.626
H 1.424 2.246 0.883
H -2.390 2.732 2.013
N 4.603 -2.453 -1.928
C 2.330 -1.540 -1.719
H 1.900 0.493 -1.214
N 0.247 -0.164 0.704
H -4.404 1.316 -1.807
H 0.263 -3.871 1.140
H 4.150 -0.601 -1.103
H -1.873 -2.108 -1.151
C 1.501 -0.262 -1.893
C -0.202 3.631 0.550
H -1.832 -2.331 1.848
H 4.407 -2.993 -2.761
C 0.577 -2.372 -0.239
H -1.328 1.171 0.261
H 0.684 2.122 -0.713
N 0.034 -2.897 1.004
H 2.024 -2.256 -2.495
C 2.068 -2.180 -0.352
H 0.365 3.900 2.604
H 3.919 -0.639 -2.848
C 3.804 -1.227 -1.929
C 0.472 2.278 0.344
H 2.606 -3.125 -0.273
C -0.407 1.138 0.853
H 0.257 -2.977 -1.106
C -4.169 0.930 -0.822
H -1.063 4.813 2.144
H -0.389 -0.899 -2.372
H -1.648 2.860 3.597
H 5.589 -2.232 -1.953
H -5.047 0.489 -0.358
C -1.431 -2.692 0.903
H -1.119 3.668 -0.049
H -1.961 -3.610 0.637
C -0.186 -1.043 -0.361
H 0.442 4.432 0.185
C -1.429 2.719 2.537
H 0.156 1.308 2.907
H 1.612 0.120 -2.909
C -2.740 -0.669 0.096
H -3.790 1.724 -0.181
H 0.251 -0.683 1.572
C -0.556 3.856 2.015
H 2.420 -1.519 0.442
O -3.225 -0.456 1.180
O -3.159 -0.062 -1.028
C -0.766 1.364 2.318
H -1.426 0.563 2.654

COC(=O)[C@@H]1CNC[C@H](CO)C1, C8H15NO3:

Rotational constants (GHz): 2.195, 0.441, 0.388

27
COC(=O)[C@@H]1CNC[C@H](CO)C1
C 1.795 1.006 0.541
H -2.685 -0.969 -1.497
O -3.235 -2.700 0.428
C -0.160 -0.535 0.804
C 0.790 0.141 -0.176
C -2.226 -1.918 1.051
H 4.220 1.711 1.228
H -0.623 0.234 1.429
H -0.768 -2.126 -0.501
O 1.698 1.405 1.674
N -0.959 0.145 -1.859
H 1.336 -0.607 -0.753
H 4.573 2.310 -0.417
H -2.813 -3.466 0.033
H 3.357 3.125 0.606
C -1.942 -0.406 -0.935
H 0.676 1.436 -1.902
C -0.000 0.995 -1.172
H -1.686 -2.505 1.799
C -1.242 -1.315 0.064
O 2.829 1.314 -0.261
H -2.755 -1.123 1.577
H 0.397 -1.190 1.476
C 3.806 2.173 0.336
H -0.487 1.811 -0.614
H -1.423 0.672 -2.585
H -2.471 0.382 -0.373